## Computed bond dissociation enthalpies of C=COCOC (gas phase, 298.15 K, ±0.4 kcal/mol)

bond: radicals formed | bond dissociation enthalpy (kcal/mol)
C-H: [CH]=COCOC + [H] | 113.4
C-H: C=[C]OCOC + [H] | 109.9
C-O: [CH]=C + COC[O] | 98.8
C-H: C=CO[CH]OC + [H] | 98.4
C-H: [CH2]OCOC=C + [H] | 97.5
C-O: [CH2]OC=C + C[O] | 89.2
C-O: C=COC[O] + [CH3] | 83.5
C-O: C=C[O] + [CH2]OC | 67.4